# Bond dissociation enthalpies, calculated (isolated molecules, 298.15 K, ±0.02 eV)

## c1ccc(ON2CCCO2)cc1

bond	radicals formed	bond dissociation enthalpy (eV)
N-O	[O]c1ccccc1 + C1C[N]OC1	1.176
C-O	[c]1ccccc1 + [O]N1CCCO1	3.206
C-H	[CH]1CCN(Oc2ccccc2)O1 + [H]	4.178
C-H	[CH]1CCON1Oc1ccccc1 + [H]	4.258
C-H	[CH]1CON(Oc2ccccc2)C1 + [H]	4.319
C-H	[c]1cccc(ON2CCCO2)c1 + [H]	4.875
C-H	[c]1ccc(ON2CCCO2)cc1 + [H]	4.922
C-H	[c]1ccccc1ON1CCCO1 + [H]	4.959

## SN1CCOC(Cc2ccccc2)C1

bond	radicals formed	bond dissociation enthalpy (eV)
N-S	[SH] + c1ccc(CC2C[N]CCO2)cc1	2.651
S-H	[S]N1CCOC(Cc2ccccc2)C1 + [H]	3.002
C-C	SN1C[CH]OCC1 + [CH2]c1ccccc1	3.296
C-H	SN1CCOC([CH]c2ccccc2)C1 + [H]	3.875
C-H	SN1[CH]C(Cc2ccccc2)OCC1 + [H]	4.034
C-H	SN1[CH]COC(Cc2ccccc2)C1 + [H]	4.063
C-H	SN1CCO[C](Cc2ccccc2)C1 + [H]	4.099
C-H	SN1C[CH]OC(Cc2ccccc2)C1 + [H]	4.208
C-C	[CH2]C1CN(S)CCO1 + [c]1ccccc1	4.442
C-H	SN1CCOC(Cc2[c]cccc2)C1 + [H]	4.803
C-H	SN1CCOC(Cc2c[c]ccc2)C1 + [H]	4.808
C-H	SN1CCOC(Cc2cc[c]cc2)C1 + [H]	4.895

## C#CC1CCNCC1

bond	radicals formed	bond dissociation enthalpy (eV)
C-H	C#C[C]1CCNCC1 + [H]	3.770
C-H	C#CC1C[CH]NCC1 + [H]	3.966
N-H	C#CC1CC[N]CC1 + [H]	4.123
C-H	C#CC1[CH]CNCC1 + [H]	4.372
C-C	[C]#C + [CH]1CCNCC1	5.383
C-H	[C]#CC1CCNCC1 + [H]	5.757

## CC(C)c1ccc(N(C)C)nn1

bond	radicals formed	bond dissociation enthalpy (eV)
C-N	C[N]c1ccc(C(C)C)nn1 + [CH3]	3.211
C-C	[CH3] + C[CH]c1ccc(N(C)C)nn1	3.326
C-H	C[C](C)c1ccc(N(C)C)nn1 + [H]	3.738
C-H	[CH2]N(C)c1ccc(C(C)C)nn1 + [H]	3.922
C-N	CC(C)c1cc[c]nn1 + C[N]C	4.183
C-C	C[CH]C + CN(C)c1cc[c]nn1	4.313
C-H	[CH2]C(C)c1ccc(N(C)C)nn1 + [H]	4.398
C-H	CC(C)c1c[c]c(N(C)C)nn1 + [H]	4.706
C-H	CC(C)c1[c]cc(N(C)C)nn1 + [H]	4.767